# Binding of pairs of molecules, computed (isolated molecules, best geometry found, against the relaxed molecules far apart, machine-learned potential, ±0.004 eV)

pair,interaction energy (eV),closest contact
C=C=CSC with methane (C),-0.076,H···H 2.54 Å